Reaction enthalpies from bond strengths (calculated, isolated molecules, 298.15 K, bond dissociation enthalpies in kJ/mol, ±2 kJ/mol)

O=[N+]([O-])c1cocc1F + ClCl (chlorine) -> Cl (hydrogen chloride) + O=[N+]([O-])c1c(F)coc1Cl
Broken: H-C in O=[N+]([O-])c1cocc1F 511.8, Cl-Cl in ClCl (chlorine) 242.0
Formed: H-Cl in Cl (hydrogen chloride) 431.1, C-Cl in O=[N+]([O-])c1c(F)coc1Cl 421.0
ΔH = 753.8 - 852.1 = -98.3 kJ/mol

CC(O)C(O)C#N + C (methane) -> CO (methanol) + CC(O)CC#N
Broken: O-C in CC(O)C(O)C#N 369.0, C-H in C (methane) 438.0
Formed: O-C in CO (methanol) 384.1, C-H in CC(O)CC#N 398.4
ΔH = 807.0 - 782.5 = 24.5 kJ/mol

COC(=O)CNCSC + Br (hydrogen bromide) -> COC(=O)CBr + CSCN
Broken: C-N in COC(=O)CNCSC 338.5, Br-H in Br (hydrogen bromide) 364.7
Formed: C-Br in COC(=O)CBr 262.8, N-H in CSCN 420.9
ΔH = 703.2 - 683.7 = 19.5 kJ/mol